## Bond dissociation enthalpy by substituent, computed (isolated molecules, 298.15 K, from a machine-learned potential, ±0.5 kcal/mol)

substituent: molecule, product, bond dissociation enthalpy (kcal/mol)
methyl: CSc1cc(C)n[nH]1, CSc1[c]c(C)n[nH]1 + [H], 120.3
dimethylamino: CSc1cc(N(C)C)n[nH]1, CSc1[c]c(N(C)C)n[nH]1 + [H], 120.3
phenyl: CSc1cc(-c2ccccc2)n[nH]1, CSc1[c]c(-c2ccccc2)n[nH]1 + [H], 120.3
4-chlorophenyl: CSc1cc(-c2ccc(Cl)cc2)n[nH]1, CSc1[c]c(-c2ccc(Cl)cc2)n[nH]1 + [H], 120.4
H: CSc1ccn[nH]1, CSc1[c]cn[nH]1 + [H], 120.6
cyclopropyl: CSc1cc(C2CC2)n[nH]1, CSc1[c]c(C2CC2)n[nH]1 + [H], 120.8
amino: CSc1cc(N)n[nH]1, CSc1[c]c(N)n[nH]1 + [H], 121.0
aminomethyl: CSc1cc(CN)n[nH]1, CSc1[c]c(CN)n[nH]1 + [H], 121.4
acetoxy: CSc1cc(OC(C)=O)n[nH]1, CSc1[c]c(OC(C)=O)n[nH]1 + [H], 121.5
methylthio: CSc1cc(SC)[nH]n1, CSc1[c]c(SC)[nH]n1 + [H], 121.5
acetamido: CSc1cc(NC(C)=O)n[nH]1, CSc1[c]c(NC(C)=O)n[nH]1 + [H], 121.6
hydroxy: CSc1cc(O)n[nH]1, CSc1[c]c(O)n[nH]1 + [H], 121.8
methoxy: COc1cc(SC)[nH]n1, COc1[c]c(SC)[nH]n1 + [H], 121.8
bromo: CSc1cc(Br)n[nH]1, CSc1[c]c(Br)n[nH]1 + [H], 121.9
chloro: CSc1cc(Cl)n[nH]1, CSc1[c]c(Cl)n[nH]1 + [H], 122.0
cyano: CSc1cc(C#N)n[nH]1, CSc1[c]c(C#N)n[nH]1 + [H], 122.0
carbamoyl: CSc1cc(C(N)=O)n[nH]1, CSc1[c]c(C(N)=O)n[nH]1 + [H], 122.3
carboxy: CSc1cc(C(=O)O)n[nH]1, CSc1[c]c(C(=O)O)n[nH]1 + [H], 122.6

vinyl: C=CCOCCO, C=C[CH]OCCO + [H], 80.9
4-nitrophenyl: O=[N+]([O-])c1ccc(COCCO)cc1, O=[N+]([O-])c1ccc([CH]OCCO)cc1 + [H], 81.7
formyl: O=CCOCCO, O=C[CH]OCCO + [H], 83.5
phenyl: OCCOCc1ccccc1, OCCO[CH]c1ccccc1 + [H], 84.4
ethynyl: C#CCOCCO, C#C[CH]OCCO + [H], 84.5
acetyl: CC(=O)COCCO, CC(=O)[CH]OCCO + [H], 85.0
carboxy: O=C(O)COCCO, O=C(O)[CH]OCCO + [H], 88.1
cyano: N#CCOCCO, N#C[CH]OCCO + [H], 88.4
methoxycarbonyl: COC(=O)COCCO, COC(=O)[CH]OCCO + [H], 88.5
carbamoyl: NC(=O)COCCO, NC(=O)[CH]OCCO + [H], 89.7
chloromethyl: OCCOCCCl, OCCO[CH]CCl + [H], 91.5
methylthio: CSCOCCO, CS[CH]OCCO + [H], 94.0
cyclopropyl: OCCOCC1CC1, OCCO[CH]C1CC1 + [H], 94.2
nitro: O=[N+]([O-])COCCO, O=[N+]([O-])[CH]OCCO + [H], 94.3
dimethylamino: CN(C)COCCO, CN(C)[CH]OCCO + [H], 94.5
mercapto: OCCOCS, OCCO[CH]S + [H], 94.5
benzyl: OCCOCCc1ccccc1, OCCO[CH]Cc1ccccc1 + [H], 94.5
aminomethyl: NCCOCCO, NC[CH]OCCO + [H], 94.6
amino: NCOCCO, N[CH]OCCO + [H], 94.7
methylsulfonyl: CS(=O)(=O)COCCO, CS(=O)(=O)[CH]OCCO + [H], 94.8
methyl: CCOCCO, C[CH]OCCO + [H], 95.3
acetamido: CC(=O)NCOCCO, CC(=O)N[CH]OCCO + [H], 95.6
ethyl: CCCOCCO, CC[CH]OCCO + [H], 95.7
isopropyl: CC(C)COCCO, CC(C)[CH]OCCO + [H], 95.8
trifluoromethyl: OCCOCC(F)(F)F, OCCO[CH]C(F)(F)F + [H], 96.2
tert-butyl: CC(C)(C)COCCO, CC(C)(C)[CH]OCCO + [H], 96.3
H: COCCO, [CH2]OCCO + [H], 96.6
hydroxymethyl: OCCOCCO, OC[CH]OCCO + [H], 96.6
chloro: OCCOCCl, OCCO[CH]Cl + [H], 96.9
bromo: OCCOCBr, OCCO[CH]Br + [H], 97.1
hydroxy: OCCOCO, O[CH]OCCO + [H], 97.4
methoxy: COCOCCO, CO[CH]OCCO + [H], 97.9
acetoxy: CC(=O)OCOCCO, CC(=O)O[CH]OCCO + [H], 99.0
fluoro: OCCOCF, OCCO[CH]F + [H], 100.0

carbamoyl: NC(=O)c1ccc2nc(C=O)[nH]c2c1, NC(=O)c1[c]cc2nc(C=O)[nH]c2c1 + [H], 111.2
dimethylamino: CN(C)c1ccc2nc(C=O)[nH]c2c1, CN(C)c1[c]cc2nc(C=O)[nH]c2c1 + [H], 111.3
tert-butyl: CC(C)(C)c1ccc2nc(C=O)[nH]c2c1, CC(C)(C)c1[c]cc2nc(C=O)[nH]c2c1 + [H], 111.8
methylthio: CSc1ccc2nc(C=O)[nH]c2c1, CSc1[c]cc2nc(C=O)[nH]c2c1 + [H], 112.1
acetyl: CC(=O)c1ccc2nc(C=O)[nH]c2c1, CC(=O)c1[c]cc2nc(C=O)[nH]c2c1 + [H], 112.3
isopropyl: CC(C)c1ccc2nc(C=O)[nH]c2c1, CC(C)c1[c]cc2nc(C=O)[nH]c2c1 + [H], 112.5
cyclopropyl: O=Cc1nc2ccc(C3CC3)cc2[nH]1, O=Cc1nc2c[c]c(C3CC3)cc2[nH]1 + [H], 112.5
vinyl: C=Cc1ccc2nc(C=O)[nH]c2c1, C=Cc1[c]cc2nc(C=O)[nH]c2c1 + [H], 112.6
benzyl: O=Cc1nc2ccc(Cc3ccccc3)cc2[nH]1, O=Cc1nc2c[c]c(Cc3ccccc3)cc2[nH]1 + [H], 113.0
phenyl: O=Cc1nc2ccc(-c3ccccc3)cc2[nH]1, O=Cc1nc2c[c]c(-c3ccccc3)cc2[nH]1 + [H], 113.0
aminomethyl: NCc1ccc2nc(C=O)[nH]c2c1, NCc1[c]cc2nc(C=O)[nH]c2c1 + [H], 113.0
ethyl: CCc1ccc2nc(C=O)[nH]c2c1, CCc1[c]cc2nc(C=O)[nH]c2c1 + [H], 113.0
methyl: Cc1ccc2nc(C=O)[nH]c2c1, Cc1[c]cc2nc(C=O)[nH]c2c1 + [H], 113.1
hydroxymethyl: O=Cc1nc2ccc(CO)cc2[nH]1, O=Cc1nc2c[c]c(CO)cc2[nH]1 + [H], 113.1
mercapto: O=Cc1nc2ccc(S)cc2[nH]1, O=Cc1nc2c[c]c(S)cc2[nH]1 + [H], 113.3
H: O=Cc1nc2ccccc2[nH]1, O=Cc1nc2c[c]ccc2[nH]1 + [H], 113.3
acetamido: CC(=O)Nc1ccc2nc(C=O)[nH]c2c1, CC(=O)Nc1[c]cc2nc(C=O)[nH]c2c1 + [H], 113.4
methoxy: COc1ccc2nc(C=O)[nH]c2c1, COc1[c]cc2nc(C=O)[nH]c2c1 + [H], 113.6
amino: Nc1ccc2nc(C=O)[nH]c2c1, Nc1[c]cc2nc(C=O)[nH]c2c1 + [H], 113.7
hydroxy: O=Cc1nc2ccc(O)cc2[nH]1, O=Cc1nc2c[c]c(O)cc2[nH]1 + [H], 113.7
formyl: O=Cc1ccc2nc(C=O)[nH]c2c1, O=Cc1[c]cc2nc(C=O)[nH]c2c1 + [H], 113.9
methoxycarbonyl: COC(=O)c1ccc2nc(C=O)[nH]c2c1, COC(=O)c1[c]cc2nc(C=O)[nH]c2c1 + [H], 114.2
carboxy: O=Cc1nc2ccc(C(=O)O)cc2[nH]1, O=Cc1nc2c[c]c(C(=O)O)cc2[nH]1 + [H], 114.3
bromo: O=Cc1nc2ccc(Br)cc2[nH]1, O=Cc1nc2c[c]c(Br)cc2[nH]1 + [H], 114.5
ethynyl: C#Cc1ccc2nc(C=O)[nH]c2c1, C#Cc1[c]cc2nc(C=O)[nH]c2c1 + [H], 114.5
trifluoromethyl: O=Cc1nc2ccc(C(F)(F)F)cc2[nH]1, O=Cc1nc2c[c]c(C(F)(F)F)cc2[nH]1 + [H], 114.7
methylsulfonyl: CS(=O)(=O)c1ccc2nc(C=O)[nH]c2c1, CS(=O)(=O)c1[c]cc2nc(C=O)[nH]c2c1 + [H], 114.7
chloro: O=Cc1nc2ccc(Cl)cc2[nH]1, O=Cc1nc2c[c]c(Cl)cc2[nH]1 + [H], 114.9
cyano: N#Cc1ccc2nc(C=O)[nH]c2c1, N#Cc1[c]cc2nc(C=O)[nH]c2c1 + [H], 115.1
acetoxy: CC(=O)Oc1ccc2nc(C=O)[nH]c2c1, CC(=O)Oc1[c]cc2nc(C=O)[nH]c2c1 + [H], 115.1
fluoro: O=Cc1nc2ccc(F)cc2[nH]1, O=Cc1nc2c[c]c(F)cc2[nH]1 + [H], 115.7
nitro: O=Cc1nc2ccc([N+](=O)[O-])cc2[nH]1, O=Cc1nc2c[c]c([N+](=O)[O-])cc2[nH]1 + [H], 115.9